**Enthalpies of homolysis, computed (isolated molecules, 298.15 K, ±2 kJ/mol)**

CSCCC(CCO)C(C)C

bond  radicals formed                               enthalpy of homolysis (kJ/mol)
C-S   methyl radical ([CH3]) + CC(C)C(CCO)CC[S]     306
C-S   C[S] + [CH2]CC(CCO)C(C)C                      304
C-C   [CH2]SC + [CH2]C(CCO)C(C)C                    334
C-C   [CH2]CSC + CC(C)[CH]CCO                       353
C-C   CSCC[CH]C(C)C + [CH2]CO                       358
C-C   [CH2]C(CCSC)C(C)C + [CH2]O                    354
C-O   [CH2]CC(CCSC)C(C)C + hydroxyl radical ([OH])  390
C-C   CSCC[CH]CCO + isopropyl radical (C[CH]C)      340
C-C   C[CH]C(CCO)CCSC + methyl radical ([CH3])      357
C-H   [CH2]SCCC(CCO)C(C)C + hydrogen atom ([H])     389
C-H   CS[CH]CC(CCO)C(C)C + hydrogen atom ([H])      384
C-H   CSC[CH]C(CCO)C(C)C + hydrogen atom ([H])      405
C-H   CSCC[C](CCO)C(C)C + hydrogen atom ([H])       400
C-H   CSCCC([CH]CO)C(C)C + hydrogen atom ([H])      407
C-H   CSCCC(C[CH]O)C(C)C + hydrogen atom ([H])      394
O-H   CSCCC(CC[O])C(C)C + hydrogen atom ([H])       436
C-H   CSCCC(CCO)[C](C)C + hydrogen atom ([H])       395
C-H   [CH2]C(C)C(CCO)CCSC + hydrogen atom ([H])     422

NC(O)Cc1ccncc1

bond  radicals formed                           enthalpy of homolysis (kJ/mol)
C-N   amino radical ([NH2]) + O[CH]Cc1ccncc1    375
C-O   N[CH]Cc1ccncc1 + hydroxyl radical ([OH])  395
C-C   N[CH]O + [CH2]c1ccncc1                    320
C-C   [CH2]C(N)O + [c]1ccncc1                   437
N-H   [NH]C(O)Cc1ccncc1 + hydrogen atom ([H])   427
C-H   N[C](O)Cc1ccncc1 + hydrogen atom ([H])    394
O-H   NC([O])Cc1ccncc1 + hydrogen atom ([H])    445
C-H   NC(O)[CH]c1ccncc1 + hydrogen atom ([H])   384
C-H   NC(O)Cc1[c]cncc1 + hydrogen atom ([H])    474
C-H   NC(O)Cc1c[c]ncc1 + hydrogen atom ([H])    449

C=CC(C)CC(F)(F)F

bond  radicals formed                             enthalpy of homolysis (kJ/mol)
C-C   vinyl radical ([CH]=C) + C[CH]CC(F)(F)F     411
C-C   C=C[CH]CC(F)(F)F + methyl radical ([CH3])   312
C-C   C=C[CH]C + [CH2]C(F)(F)F                    318
C-C   [CH2]C(C)C=C + F[C](F)F                     422
C-F   C=CC(C)C[C](F)F + fluorine atom ([F])       530
C-H   [CH]=CC(C)CC(F)(F)F + hydrogen atom ([H])   464
C-H   C=[C]C(C)CC(F)(F)F + hydrogen atom ([H])    453
C-H   C=C[C](C)CC(F)(F)F + hydrogen atom ([H])    347
C-H   [CH2]C(C=C)CC(F)(F)F + hydrogen atom ([H])  428
C-H   C=CC(C)[CH]C(F)(F)F + hydrogen atom ([H])   427

NS(=O)(=O)c1ncc(N(Cc2cncnc2)C(F)(F)F)s1

bond  radicals formed                                                   enthalpy of homolysis (kJ/mol)
N-S   amino radical ([NH2]) + O=[S](=O)c1ncc(N(Cc2cncnc2)C(F)(F)F)s1    334
C-S   N[S](=O)=O + FC(F)(F)N(Cc1cncnc1)c1cn[c]s1                        330
C-N   NS(=O)(=O)c1nc[c]s1 + FC(F)(F)[N]Cc1cncnc1                        430
C-N   NS(=O)(=O)c1ncc([N]C(F)(F)F)s1 + [CH2]c1cncnc1                    232
C-C   [CH2]N(c1cnc(S(N)(=O)=O)s1)C(F)(F)F + [c]1cncnc1                  418
C-N   NS(=O)(=O)c1ncc([N]Cc2cncnc2)s1 + F[C](F)F                        322
C-F   NS(=O)(=O)c1ncc(N(Cc2cncnc2)[C](F)F)s1 + fluorine atom ([F])      524
N-H   [NH]S(=O)(=O)c1ncc(N(Cc2cncnc2)C(F)(F)F)s1 + hydrogen atom ([H])  457
C-H   NS(=O)(=O)c1n[c]c(N(Cc2cncnc2)C(F)(F)F)s1 + hydrogen atom ([H])   484
C-H   NS(=O)(=O)c1ncc(N([CH]c2cncnc2)C(F)(F)F)s1 + hydrogen atom ([H])  365
C-H   NS(=O)(=O)c1ncc(N(Cc2[c]ncnc2)C(F)(F)F)s1 + hydrogen atom ([H])   448
C-H   NS(=O)(=O)c1ncc(N(Cc2cn[c]nc2)C(F)(F)F)s1 + hydrogen atom ([H])   458